Distorted molecules, computed positions (Å) and forces (kJ/mol/Å, ±0.9). Atoms in the order of the SMILES, hydrogens last

N[C@H](CCCO)C(F)(F)F

Energy above the relaxed shape: 154.8 kJ/mol

Positions:
N1 -1.344 0.403 -0.771
C2 -0.231 -0.496 -0.705
C3 0.953 0.082 -0.136
C4 0.953 -0.012 1.506
C5 -0.076 1.055 2.134
O6 -1.406 0.516 2.015
C7 0.147 -0.963 -2.178
F8 -0.895 -1.577 -2.718
F9 1.070 -1.991 -2.080
F10 0.528 -0.114 -2.944
H11 -2.151 -0.037 -1.309
H12 -1.024 1.133 -1.317
H13 -0.558 -1.413 -0.206
H14 1.131 1.044 -0.419
H15 1.909 -0.503 -0.401
H16 1.948 0.384 1.854
H17 0.749 -1.009 1.837
H18 -0.023 2.034 1.722
H19 0.086 0.990 3.188
H20 -1.676 0.646 1.026

Forces:
N1 -224.7 -165.5 2.2
C2 -83.7 -215.7 -278.0
C3 316.6 -293.8 440.4
C4 17.2 390.1 -154.3
C5 -46.4 -390.8 -44.5
O6 -50.9 89.2 -218.3
C7 -177.3 -569.4 550.2
F8 -147.2 -35.6 -58.8
F9 11.6 85.4 -6.5
F10 249.6 487.3 -387.5
H11 139.2 68.7 101.1
H12 27.6 219.8 -121.1
H13 25.7 8.1 0.6
H14 27.5 273.3 -74.8
H15 -155.6 66.4 0.9
H16 -60.8 -84.1 -35.6
H17 -11.9 -37.9 24.2
H18 41.4 76.7 -27.3
H19 33.5 66.2 69.8
H20 68.5 -38.5 217.1

Bond to hydrogen, length, relaxed length, force on H away from its neighbour:
N1–H11 1.065 1.013 -184.9
N1–H12 0.966 1.012 243.7
C2–H13 1.094 1.092 -14.2
C3–H14 1.018 1.094 283.7
C3–H15 1.152 1.090 -163.1
C4–H16 1.126 1.093 -94.3
C4–H17 1.070 1.092 45.1
C5–H18 1.063 1.098 83.2
C5–H19 1.068 1.089 69.9
O6–H20 1.033 0.969 -230.5

CC#CCC(=N)OC

Energy above the relaxed shape: 102.3 kJ/mol

Positions:
C1 2.633 -0.002 2.685
C2 1.508 0.352 1.825
C3 0.576 0.658 1.123
C4 -0.547 0.993 0.256
C5 -0.782 -0.029 -0.834
N6 -0.135 -1.088 -1.075
O7 -1.840 0.346 -1.574
C8 -2.003 -0.630 -2.542
H9 3.004 -0.997 2.441
H10 2.333 0.000 3.730
H11 3.450 0.704 2.561
H12 -1.466 1.083 0.836
H13 -0.388 1.961 -0.220
H14 0.620 -1.179 -0.401
H15 -3.029 -0.093 -3.134
H16 -1.338 -0.640 -3.328
H17 -2.423 -1.525 -2.250

Forces:
C1 0.8 -4.4 -0.9
C2 -2.1 0.7 -2.3
C3 2.9 1.0 4.9
C4 9.2 -4.4 2.0
C5 50.4 64.2 104.4
N6 3.1 7.6 9.2
O7 132.1 -61.0 81.9
C8 -629.4 370.3 -327.6
H9 -0.9 1.8 0.5
H10 -0.4 0.4 0.8
H11 0.9 1.7 -0.2
H12 -2.0 -0.2 0.9
H13 -0.4 0.9 -0.9
H14 -1.0 0.5 0.3
H15 246.0 -156.8 119.2
H16 195.6 -29.6 -95.8
H17 -4.7 -192.8 103.6

Bond to hydrogen, length, relaxed length, force on H away from its neighbour:
C1–H9 1.090 1.090 -2.1
C1–H10 1.087 1.087 0.9
C1–H11 1.087 1.087 1.8
C4–H12 1.090 1.090 2.1
C4–H13 1.090 1.090 1.1
N6–H14 1.016 1.016 -0.6
C8–H15 1.301 1.084 -313.1
C8–H16 1.030 1.088 199.8
C8–H17 1.031 1.087 198.6

CC(=O)C[C@H](F)C[C@@H]1CO1

Energy above the relaxed shape: 380.0 kJ/mol

Positions:
C1 1.885 0.663 -1.893
C2 1.081 1.073 -0.672
O3 0.423 2.049 -0.644
C4 1.241 0.406 0.627
C5 0.269 0.501 1.493
F6 0.748 0.348 2.903
C7 -1.004 -0.342 1.430
C8 -1.589 -0.330 -0.052
C9 -2.187 -1.436 -0.588
O10 -0.893 -1.122 -1.095
H11 2.921 0.374 -1.589
H12 1.339 -0.301 -2.200
H13 1.924 1.151 -2.606
H14 1.477 -0.571 0.527
H15 2.285 0.668 1.027
H16 -0.138 1.527 1.566
H17 -1.673 -0.113 2.134
H18 -0.686 -1.406 1.575
H19 -1.893 0.709 -0.339
H20 -3.004 -1.270 -1.412
H21 -2.329 -2.394 -0.181

Forces:
C1 -72.6 -1082.7 1176.2
C2 202.6 -2.9 -78.3
O3 -227.7 287.2 -91.5
C4 816.1 -104.1 -384.9
C5 -777.3 327.2 844.7
F6 -16.3 -29.7 -170.6
C7 370.9 -306.0 -495.9
C8 182.7 347.5 291.3
C9 -361.7 -153.9 -465.5
O10 -3.4 81.5 121.2
H11 -82.1 3.0 -11.3
H12 97.8 91.7 34.1
H13 13.9 887.3 -1111.0
H14 55.0 -358.3 -104.2
H15 -147.6 66.5 -23.1
H16 44.1 -14.9 -25.8
H17 -248.5 121.8 238.5
H18 -28.2 59.8 8.8
H19 25.8 -112.6 -18.5
H20 133.0 -17.6 155.9
H21 23.5 -90.7 109.7

Bond to hydrogen, length, relaxed length, force on H away from its neighbour:
C1–H11 1.118 1.089 -79.9
C1–H12 1.150 1.091 -132.4
C1–H13 0.865 1.085 1417.2
C4–H14 1.010 1.090 369.7
C4–H15 1.148 1.094 -127.1
C5–H16 1.106 1.090 -31.7
C7–H17 0.998 1.091 362.8
C7–H18 1.120 1.092 -63.7
C8–H19 1.120 1.084 -106.7
C9–H20 1.172 1.083 -204.8
C9–H21 1.051 1.082 122.0